## Calculated bonds broken and formed (isolated molecules, 298.15 K, bond dissociation enthalpies in kJ/mol, ±2 kJ/mol)

N#Cc1ncc(CO)cn1 + Br -> OCBr + N#Cc1ncccn1; broken C-C in N#Cc1ncc(CO)cn1 423.4, Br-H in Br 364.7; formed C-Br in OCBr 287.5, C-H in N#Cc1ncccn1 481.7; ΔH 788.1 - 769.2 = 18.9 kJ/mol

CC(=O)CNOC(C)=O + CCl -> CNOC(C)=O + CC(=O)CCl; broken N-C in CC(=O)CNOC(C)=O 287.4, C-Cl in CCl 349.7; formed N-C in CNOC(C)=O 310.1, C-Cl in CC(=O)CCl 318.9; ΔH 637.1 - 629.0 = 8.1 kJ/mol

C#CC1COC(=O)C1Cl + C -> C#CC + O=C1OCCC1Cl; broken C-C in C#CC1COC(=O)C1Cl 507.1, C-H in C 438.0; formed C-C in C#CC 528.0, C-H in O=C1OCCC1Cl 413.2; ΔH 945.1 - 941.2 = 3.9 kJ/mol